**Isomers of C8H14N2, computed (isolated molecules, 298.15 K, ±0.2 kcal/mol)**

isomer,ΔH relative to the lowest isomer listed (kcal/mol)
N#C[C@@H]1CCCC[C@H]1CN,0.5
N#C[C@@H]1CCCC[C@@H]1CN,0.0